# Calculated reaction thermochemistry (isolated molecules, 298.15 K, machine-learned potential, ±4 kJ/mol)

reaction: type | reaction enthalpy (kJ/mol) | ΔG (kJ/mol) | log10 K
- O=CN(CCO)Cc1cccs1 + chlorine (ClCl) ⇌ O=CN(CCO)C(Cl)c1cccs1 + hydrogen chloride (Cl): chlorination of a saturated carbon | -119 | -115 | 20.2
- O=CN(CCO)Cc1cccs1 + methane (C) ⇌ CN(C=O)CCO + 2-methylthiophene (Cc1cccs1): exchange of groups with methane | 17 | 4 | -0.7
- O=CN(CCO)Cc1cccs1 + nitric acid (O[N+](=O)[O-]) ⇌ O=CN(CCO)Cc1ccc([N+](=O)[O-])s1 + water (O): nitration of the aromatic ring with nitric acid | -107 | -99 | 17.3
- O=CN(CCO)Cc1cccs1 + chlorine (ClCl) ⇌ O=CN(Cc1cccs1)CC(O)Cl + hydrogen chloride (Cl): chlorination of a saturated carbon | -146 | -141 | 24.8
- O=CN(CCO)Cc1cccs1 ⇌ C=CN(C=O)Cc1cccs1 + water (O): loss of water | 27 | -21 | 3.6
- O=CN(CCO)Cc1cccs1 ⇌ O=CCN(C=O)Cc1cccs1 + hydrogen ([H][H]): loss of hydrogen from the alcohol | 83 | 45 | -7.8
- O=CN(CCO)Cc1cccs1 + methane (C) ⇌ ethanol (CCO) + CN(C=O)Cc1cccs1: exchange of groups with methane | 24 | 11 | -1.9
- O=CN(CCO)Cc1cccs1 + hydrogen peroxide (OO) ⇌ O=C(O)N(CCO)Cc1cccs1 + water (O): oxidation of the C(=O)-H group with hydrogen peroxide | -340 | -334 | 58.5
- CS(=O)(=O)C1CC(Cc2ccccc2)CO1 + chlorine (ClCl) ⇌ CS(=O)(=O)C1OCC(Cc2ccccc2)C1Cl + hydrogen chloride (Cl): chlorination of a saturated carbon | -116 | -114 | 19.9
- CS(=O)(=O)C1CC(Cc2ccccc2)CO1 + methane (C) ⇌ CC1COC(S(C)(=O)=O)C1 + toluene (Cc1ccccc1): exchange of groups with methane | 14 | -1 | 0.2
- CS(=O)(=O)C1CC(Cc2ccccc2)CO1 + nitric acid (O[N+](=O)[O-]) ⇌ CS(=O)(=O)C1CC(Cc2cccc([N+](=O)[O-])c2)CO1 + water (O): nitration of the aromatic ring with nitric acid | -128 | -120 | 21.1
- CS(=O)(=O)C1CC(Cc2ccccc2)CO1 + chlorine (ClCl) ⇌ CS(=O)(=O)C1CC(Cc2ccc(Cl)cc2)CO1 + hydrogen chloride (Cl): chlorination of the aromatic ring | -122 | -119 | 20.8
- CS(=O)(=O)C1CC(Cc2ccccc2)CO1 + nitric acid (O[N+](=O)[O-]) ⇌ CS(=O)(=O)C1CC(Cc2ccccc2[N+](=O)[O-])CO1 + water (O): nitration of the aromatic ring with nitric acid | -118 | -110 | 19.2
- CS(=O)(=O)C1CC(Cc2ccccc2)CO1 + chlorine (ClCl) ⇌ O=S(=O)(CCl)C1CC(Cc2ccccc2)CO1 + hydrogen chloride (Cl): chlorination of a saturated carbon | -96 | -92 | 16.1
- CS(=O)(=O)C1CC(Cc2ccccc2)CO1 + chlorine (ClCl) ⇌ CS(=O)(=O)C1CC(Cc2ccccc2Cl)CO1 + hydrogen chloride (Cl): chlorination of the aromatic ring | -122 | -120 | 21.0